Acidities of Cc1nc2ccccc2[nH]1, calculated (isolated molecules, 298.15 K, ±0.5 kcal/mol)

| ion formed | atom | deprotonation enthalpy (kcal/mol) |
| --- | --- | --- |
| Cc1nc2ccccc2[n-]1 | N | 342.2 |